Bond dissociation enthalpy by substituent, computed (gas phase, 298.15 K, from a machine-learned potential, ±0.5 kcal/mol)

substituent: molecule; product; bond dissociation enthalpy (kcal/mol)
methylthio: CSCOC(=O)NCS; CSC[O] + O=[C]NCS; 97.1
formyl: O=CCOC(=O)NCS; [O]CC=O + O=[C]NCS; 100.5
isopropyl: CC(C)COC(=O)NCS; CC(C)C[O] + O=[C]NCS; 100.7
H: COC(=O)NCS; C[O] + O=[C]NCS; 100.7
hydroxymethyl: O=C(NCS)OCCO; O=[C]NCS + [O]CCO; 101.0